## Bonds broken and formed, computed (isolated molecules, 298.15 K, bond dissociation enthalpies in kJ/mol, machine-learned potential, ±2 kJ/mol)

C=CCCCON=O + methane (C) -> C=CCCC + methyl nitrite (CON=O)
Broken: C-C in C=CCCCON=O 370.1, C-H in methane (C) 438.0
Formed: C-C in C=CCCC 375.2, C-H in methyl nitrite (CON=O) 407.0
ΔH = 808.1 - 782.2 = 25.9 kJ/mol